## Conformers (computed, isolated molecules, atoms numbered as in the SMILES, hydrogens last, ±0.004 eV)

### O[C@@H](c1cccc(CCCc2nnns2)c1)[C@@H]1CCS[C@H]1Br

conformer: shape | relative energy (eV)
- 1: H23-O1-C2-C3 68°; O1-C2-C3-C4 -161°; C6-C7-C8-C9 120°; C7-C8-C9-C10 -53°; C8-C9-C10-C11 81°; hydrogen bond O1-H···N13 2.15 Å | 0.000
- 2: H23-O1-C2-C3 58°; O1-C2-C3-C4 -141°; C6-C7-C8-C9 116°; C7-C8-C9-C10 -55°; C8-C9-C10-C11 82°; hydrogen bond O1-H···N13 2.13 Å | 0.022
- 3: H23-O1-C2-C3 60°; O1-C2-C3-C4 31°; C6-C7-C8-C9 104°; C7-C8-C9-C10 -71°; C8-C9-C10-C11 72° | 0.049
- 4: H23-O1-C2-C3 64°; O1-C2-C3-C4 34°; C6-C7-C8-C9 -118°; C7-C8-C9-C10 55°; C8-C9-C10-C11 -79° | 0.055
- 5: H23-O1-C2-C3 56°; O1-C2-C3-C4 20°; C6-C7-C8-C9 111°; C7-C8-C9-C10 -61°; C8-C9-C10-C11 -179° | 0.130

### O[C@@H](c1cccc(CCCc2nnns2)c1)[C@H]1CCS[C@H]1Br

- 1: H23-O1-C2-C3 52°; O1-C2-C3-C4 44°; C6-C7-C8-C9 65°; C7-C8-C9-C10 50°; C8-C9-C10-C11 -85° | 0.000
- 2: H23-O1-C2-C3 52°; O1-C2-C3-C4 48°; C6-C7-C8-C9 107°; C7-C8-C9-C10 -64°; C8-C9-C10-C11 -65° | 0.047
- 3: H23-O1-C2-C3 58°; O1-C2-C3-C4 -134°; C6-C7-C8-C9 71°; C7-C8-C9-C10 63°; C8-C9-C10-C11 180° | 0.127
- 4: H23-O1-C2-C3 52°; O1-C2-C3-C4 -130°; C6-C7-C8-C9 -97°; C7-C8-C9-C10 -176°; C8-C9-C10-C11 67° | 0.128
- 5: H23-O1-C2-C3 53°; O1-C2-C3-C4 45°; C6-C7-C8-C9 -99°; C7-C8-C9-C10 -180°; C8-C9-C10-C11 -62° | 0.129

### CC[C@@H]1[C@@H](Cl)CO[C@](CCl)([C@@H](N)CO)N1C(=O)O

- 1: C1-C2-C3-C4 -74°; O7-C8-C9-Cl10 -61°; O7-C8-C11-N12 165°; C8-C11-N12-H31 -79°; C8-C11-C13-O14 74°; hydrogen bond O14-H···O7 2.03 Å; hydrogen bond O18-H···N12 1.65 Å | 0.000
- 2: C1-C2-C3-C4 -68°; O7-C8-C9-Cl10 70°; O7-C8-C11-N12 50°; C8-C11-N12-H31 77°; C8-C11-C13-O14 67°; hydrogen bond O14-H···O17 1.91 Å | 0.033
- 3: C1-C2-C3-C4 -178°; O7-C8-C9-Cl10 67°; O7-C8-C11-N12 53°; C8-C11-N12-H31 -164°; C8-C11-C13-O14 -76°; hydrogen bond O14-H···N12 2.14 Å | 0.049
- 4: C1-C2-C3-C4 175°; O7-C8-C9-Cl10 77°; O7-C8-C11-N12 -63°; C8-C11-N12-H31 -140°; C8-C11-C13-O14 -70°; hydrogen bond O14-H···O7 2.06 Å | 0.057
- 5: C1-C2-C3-C4 -78°; O7-C8-C9-Cl10 71°; O7-C8-C11-N12 -87°; C8-C11-N12-H31 -51°; C8-C11-C13-O14 -80°; hydrogen bond O14-H···N12 2.13 Å | 0.136

### CC[C@@H]1[C@@H](Cl)CO[C@](CCl)([C@H](N)CO)N1C(=O)O

- 1: C1-C2-C3-C4 -72°; O7-C8-C9-Cl10 -56°; O7-C8-C11-N12 -73°; C8-C11-N12-H31 119°; C8-C11-C13-O14 94°; hydrogen bond N12-H···O14 2.16 Å; hydrogen bond O14-H···O17 1.81 Å | 0.000
- 2: C1-C2-C3-C4 -175°; O7-C8-C9-Cl10 -60°; O7-C8-C11-N12 154°; C8-C11-N12-H31 164°; C8-C11-C13-O14 -76°; hydrogen bond O14-H···O7 2.03 Å; hydrogen bond O18-H···N12 1.69 Å | 0.054
- 3: C1-C2-C3-C4 -177°; O7-C8-C9-Cl10 -37°; O7-C8-C11-N12 -166°; C8-C11-N12-H31 -149°; C8-C11-C13-O14 -174°; hydrogen bond O18-H···N12 1.69 Å | 0.128
- 4: C1-C2-C3-C4 -67°; O7-C8-C9-Cl10 -31°; O7-C8-C11-N12 72°; C8-C11-N12-H31 -59°; C8-C11-C13-O14 -176° | 0.166
- 5: C1-C2-C3-C4 -168°; O7-C8-C9-Cl10 -32°; O7-C8-C11-N12 79°; C8-C11-N12-H31 172°; C8-C11-C13-O14 -175° | 0.179

### CC(C)c1c(F)c(/C=N/O)cc2nsnc12

- 1: C1-C2-C4-C5 -116°; C5-C7-C8-N9 177°; C8-N9-O10-H25 180° | 0.000
- 2: C1-C2-C4-C5 63°; C5-C7-C8-N9 176°; C8-N9-O10-H25 179° | 0.016
- 3: C1-C2-C4-C5 -118°; C5-C7-C8-N9 0°; C8-N9-O10-H25 180° | 0.082
- 4: C1-C2-C4-C5 63°; C5-C7-C8-N9 -1°; C8-N9-O10-H25 180° | 0.097

### CC(=O)CC[C@@](O)(C#N)C1CC1

- 1: C1-C2-C4-C5 167°; C2-C4-C5-C6 71°; C4-C5-C6-O7 -80°; C5-C6-O7-H20 33°; C5-C6-C10-C11 153°; hydrogen bond O7-H···O3 1.77 Å | 0.000
- 2: C1-C2-C4-C5 -179°; C2-C4-C5-C6 180°; C4-C5-C6-O7 -57°; C5-C6-O7-H20 -169°; C5-C6-C10-C11 -161° | 0.069
- 3: C1-C2-C4-C5 -174°; C2-C4-C5-C6 -83°; C4-C5-C6-O7 55°; C5-C6-O7-H20 24°; C5-C6-C10-C11 92°; hydrogen bond O7-H···O3 1.91 Å | 0.070
- 4: C1-C2-C4-C5 -167°; C2-C4-C5-C6 -75°; C4-C5-C6-O7 76°; C5-C6-O7-H20 -20°; C5-C6-C10-C11 163°; hydrogen bond O7-H···O3 1.78 Å | 0.076
- 5: C1-C2-C4-C5 -141°; C2-C4-C5-C6 83°; C4-C5-C6-O7 -49°; C5-C6-O7-H20 -168°; C5-C6-C10-C11 -160° | 0.103